Electron affinities of radicals, computed (gas phase, 298.15 K, from a machine-learned potential, ±1.9 kJ/mol)

radical: anion | electron affinity (kJ/mol)
CCC([O])O: CCC([O-])O | 230.5
CN(C)C(C)([O])O: CN(C)C(C)([O-])O | 252.3
CN(C)C([O])(O)CO: CN(C)C([O-])(O)CO | 292.0
CN(C)C(O)(O)C[O]: CN(C)C(O)(O)C[O-] | 259.9
COC(=O)C(C)([O])O: COC(=O)C(C)([O-])O | 273.4
COC(=O)[CH]C(C)(O)O: COC(=O)[CH-]C(C)(O)O | 221.3
COC(=O)CC(C)([O])O: COC(=O)CC(C)([O-])O | 260.1
COC(=O)[CH]C(O)O: COC(=O)[CH-]C(O)O | 226.1
COC(=O)CC([O])O: COC(=O)CC([O-])O | 260.4
COC(C)([O])O: COC(C)([O-])O | 292.6
COC([O])(O)CC(C)=O: COC([O-])(O)CC(C)=O | 324.1
COC(O)(O)[CH]C(C)=O: COC(O)(O)[CH-]C(C)=O | 255.7
[CH2]C(=O)CC(O)(O)OC: [CH2-]C(=O)CC(O)(O)OC | 249.4